**Bond lengths and angles, calculated (gas phase, atoms numbered as in the SMILES, hydrogens last)**

CO[C@@H]1C[C@@H]2[C@H](C)C[C@@](Cl)(OC(F)(F)F)[C@@H]2C1

bond     length (Å)
C1-O2    1.411
O2-C3    1.407
C3-C4    1.517
C4-C5    1.533
C5-C6    1.545
C6-C7    1.519
C6-C8    1.529
C8-C9    1.520
C9-Cl10  1.789
C9-O11   1.432
O11-C12  1.349
C12-F13  1.328
C12-F14  1.322
C12-F15  1.339
C9-C16   1.534
C16-C17  1.531
C17-C3   1.528
C16-C5   1.567

angle       value (degrees)
C1-O2-C3    112.9
O2-C3-C4    109.8
O2-C3-C17   114.9
C4-C3-C17   102.1
C3-C4-C5    104.2
C4-C5-C6    116.0
C4-C5-C16   104.7
C6-C5-C16   106.1
C5-C6-C7    116.0
C5-C6-C8    103.5
C7-C6-C8    113.7
C6-C8-C9    103.0
C8-C9-Cl10  112.8
C8-C9-O11   113.5

CO[C@@H]1C[C@@H]2[C@H](C)C[C@@](Cl)(OC(F)(F)F)[C@H]2C1

bond     length (Å)
C1-O2    1.410
O2-C3    1.416
C3-C4    1.550
C4-C5    1.521
C5-C6    1.537
C6-C7    1.522
C6-C8    1.562
C8-C9    1.543
C9-Cl10  1.790
C9-O11   1.426
O11-C12  1.344
C12-F13  1.329
C12-F14  1.340
C12-F15  1.322
C9-C16   1.511
C16-C17  1.513
C17-C3   1.559
C16-C5   1.520

angle       value (degrees)
C1-O2-C3    112.5
O2-C3-C4    107.5
O2-C3-C17   112.4
C4-C3-C17   106.8
C3-C4-C5    103.5
C4-C5-C6    126.4
C4-C5-C16   101.6
C6-C5-C16   104.3
C5-C6-C7    114.1
C5-C6-C8    102.8
C7-C6-C8    111.0
C6-C8-C9    106.9
C8-C9-Cl10  111.9
C8-C9-O11   116.0